**Calculated enthalpies of isomers (gas phase, 298.15 K, from a machine-learned potential, ±0.3 kcal/mol)**

C15H19N3O3S:

isomer: enthalpy above the lowest of these (kcal/mol)
O=[N+]([O-])[C@H]1SCCCC[C@@H]1/N=N/c1ccc2c(c1)CCCO2: 0.0
O=[N+]([O-])[C@H]1SCCCC[C@H]1/N=N/c1ccc2c(c1)CCCO2: 0.6

C11H19N:

C1CC[C@H]2[C@H](C1)C[C@H]1CCN[C@H]12: 0.0
C1CC[C@H]2[C@H](C1)C[C@@H]1CCN[C@@H]12: 1.8
C1CC[C@H]2[C@@H](C1)C[C@H]1CCN[C@H]12: 3.1
C1CC[C@H]2[C@H](C1)C[C@@H]1CCN[C@H]12: 19.4